Conformers (calculated, gas phase, atoms numbered as in the SMILES, hydrogens last, ±0.1 kcal/mol):

O=C(c1ccccc1)N(CCO)c1nccnn1:

conformer: shape | ΔE (kcal/mol)
1: O1-C2-C3-C4 -41°; O1-C2-N9-C10 -24°; C2-N9-C10-C11 -81°; N9-C10-C11-O12 -53°; C10-C11-O12-H28 -28°; hydrogen bond O12-H···N18 2.07 Å | 0.00
2: O1-C2-C3-C4 36°; O1-C2-N9-C10 19°; C2-N9-C10-C11 -95°; N9-C10-C11-O12 55°; C10-C11-O12-H28 20°; hydrogen bond O12-H···O1 2.00 Å | 0.45
3: O1-C2-C3-C4 -141°; O1-C2-N9-C10 21°; C2-N9-C10-C11 -89°; N9-C10-C11-O12 75°; C10-C11-O12-H28 -21°; hydrogen bond O12-H···O1 1.90 Å | 0.92
4: O1-C2-C3-C4 131°; O1-C2-N9-C10 -23°; C2-N9-C10-C11 -85°; N9-C10-C11-O12 51°; C10-C11-O12-H28 53° | 1.21

O=C(c1ccccc1)N1CCC[C@H]2CCCC[C@@H]2C1:

1: O1-C2-C3-C4 -131°; O1-C2-N9-C10 -167°; C12 on C13 equatorial; C19 on C18 equatorial | 0.00
2: O1-C2-C3-C4 -127°; O1-C2-N9-C10 0°; C12 on C13 equatorial; C19 on C18 equatorial | 0.86
3: O1-C2-C3-C4 -77°; O1-C2-N9-C10 179°; C12 on C13 equatorial; C19 on C18 equatorial | 1.17
4: O1-C2-C3-C4 -46°; O1-C2-N9-C10 -4°; C12 on C13 equatorial; C19 on C18 equatorial | 2.36